**Computed geometry (isolated molecules, Å, at the energy minimum)**

43
C13H23ClFN3OS
C -1.48 2.71 0.94
C 0.48 -0.68 -1.20
C -3.04 4.20 -1.19
H 1.42 -0.41 -1.70
H 0.07 -3.86 -2.44
Cl 3.84 -4.59 1.08
H -2.46 5.12 -1.27
H -4.16 3.10 0.27
C -2.40 3.89 1.23
H 1.51 -4.58 1.59
H -0.68 2.67 1.69
H 2.51 -3.98 2.95
H 3.95 -1.71 1.56
H -1.31 0.45 -1.33
N -0.33 0.52 -1.15
S -2.03 2.83 -1.79
N 0.73 -1.16 0.16
H -0.21 3.71 -0.50
C 2.98 -1.62 2.07
H 1.14 -0.39 0.67
C 2.29 -3.89 1.89
H 2.62 -0.60 1.96
H -2.04 1.78 1.00
C 1.64 -2.29 0.17
H -2.80 3.79 2.24
H 3.13 -1.81 3.14
H -0.41 -1.43 -3.00
H -4.18 4.85 0.50
O 1.31 1.74 -0.18
H 1.53 -2.88 -2.53
H 1.67 -4.30 -0.59
C 0.16 1.65 -0.59
H -1.19 -1.96 -1.50
C 0.99 -3.45 -0.56
F -0.16 -3.86 0.12
N 2.01 -2.57 1.55
H -3.87 4.28 -1.90
C -0.23 -1.77 -1.98
H 2.56 -2.07 -0.40
C -0.81 2.81 -0.44
H -1.81 4.82 1.21
C 0.61 -3.04 -1.97
C -3.54 4.01 0.23
SMILES: CN(CCl)[C@@H]1N[C@H](NC(=O)[C@@H]2CCCCS2)CC[C@@H]1F

43
C13H23ClFN3OS
O 1.06 -2.49 0.25
H -1.38 2.65 0.02
H -2.15 -0.20 0.88
H 3.03 -3.88 -3.93
C 3.12 -1.78 -4.39
H -2.92 -0.34 3.10
H 0.89 1.64 1.59
H 2.81 0.35 -4.68
C -3.10 2.89 2.86
F 0.07 0.51 4.09
H -2.61 3.68 3.45
H 1.48 -3.16 -4.28
H 4.10 -1.64 -3.93
H 0.24 0.38 -0.77
C -0.92 1.86 2.47
H -1.44 -1.76 1.34
N -0.05 1.31 1.44
H 3.10 -2.71 -1.73
C -1.84 -0.43 3.01
H 3.29 -1.96 -5.46
C 2.31 -0.51 -4.23
S 2.05 -0.07 -2.50
H -1.76 1.25 4.39
C -0.06 -0.14 1.26
C -1.44 -0.69 1.56
Cl -1.22 4.75 1.08
C 0.90 -1.55 -0.50
N 0.34 -0.38 -0.11
C 2.43 -2.99 -3.77
H 0.34 -1.72 -2.54
C -2.04 3.12 0.74
H -3.94 3.34 2.34
N -2.19 2.31 1.88
H -0.41 2.71 2.91
H -3.48 2.13 3.53
C 1.28 -1.63 -1.98
H -3.00 3.38 0.33
C 2.16 -2.83 -2.27
C -1.19 0.83 3.56
H 1.33 -0.61 -4.72
H 0.67 -0.64 1.90
H 1.68 -3.72 -1.88
H -1.53 -1.26 3.66
SMILES: CN(CCl)[C@@H]1N[C@H](NC(=O)[C@@H]2CCCCS2)CC[C@H]1F

24
C7H14N2O
H -0.19 1.44 -1.27
H -0.31 -2.93 -0.59
C -1.80 -0.64 -0.66
H -1.46 -0.38 -1.66
O 2.21 2.41 0.77
C 0.36 1.41 -0.34
H 0.09 2.01 1.56
H -2.46 -1.50 -0.75
H -1.81 -0.74 2.07
H -0.36 -1.74 2.28
C 0.21 0.25 0.58
H 1.09 -2.29 0.27
C 0.26 -2.02 -0.38
C 1.68 2.11 -0.29
H 1.78 2.15 -2.35
H 3.13 2.85 -1.52
H 0.67 -1.66 -1.32
N 2.24 2.38 -1.49
C -1.18 -1.49 1.60
H -1.77 -2.39 1.44
H -2.38 0.20 -0.26
H 1.10 0.04 1.17
N -0.46 1.51 0.87
C -0.64 -0.97 0.27
SMILES: CC(C)(C)[C@@H]1N[C@H]1C(N)=O

42
C14H20N6OS
H 0.18 -0.51 0.14
H -1.38 -0.61 2.75
C 1.98 -4.14 -2.72
C -1.32 1.98 1.82
C 1.68 0.54 -1.76
O 0.43 0.55 -2.14
C -3.22 -0.29 0.72
N 3.64 0.97 -1.03
C -1.15 1.18 0.52
H -3.57 0.15 1.66
C 2.69 -2.99 -2.26
N 2.41 1.52 -1.28
N -0.43 2.07 -0.41
N 2.42 -0.59 -1.81
H 1.64 0.99 1.31
C -0.27 -0.00 1.00
H -0.44 -1.89 2.01
C 0.06 1.90 2.51
H -2.87 -2.23 1.62
H 0.24 2.62 -2.25
C 1.98 -1.84 -2.22
H -3.08 1.61 -0.31
C -0.31 1.82 -1.77
C -1.08 -1.04 1.78
H -1.26 1.64 -2.25
H -2.04 -1.97 0.10
H 0.64 2.81 2.33
H -2.25 0.26 -1.08
H 0.95 -1.83 -2.54
N 1.42 -5.09 -3.09
H -2.08 1.52 2.44
H 1.14 -0.02 2.66
H -1.63 3.00 1.60
H 0.42 2.43 -0.02
C -2.33 -1.49 1.04
C 0.77 0.67 1.89
H -0.05 1.81 3.59
H 4.64 -2.07 -1.46
N 3.67 -0.27 -1.34
C -2.47 0.73 -0.11
S 4.35 -3.32 -1.83
H -4.11 -0.61 0.18
SMILES: N#C/C(S)=C/n1nnnc1OCN[C@@]12CCCC[C@@H]1CCC2

42
C14H20N6OS
N -1.21 2.49 0.56
H 4.44 3.59 2.81
H 0.22 -1.90 -2.55
C 1.33 2.24 4.04
C -1.54 -3.29 -0.32
H -2.97 -3.59 -1.91
C -0.16 -2.69 -0.07
H -0.94 0.90 -2.29
H -1.30 -3.82 -2.39
C -1.96 -3.19 -1.79
H -1.77 0.31 1.93
C 2.27 2.88 3.17
C -0.12 0.20 -2.50
C -0.10 -1.25 -0.58
C -0.48 -1.22 -2.06
H 2.61 3.95 1.37
N -1.07 -0.43 0.16
C 1.30 -0.61 -0.64
C -0.87 -0.09 1.49
C -1.88 -1.76 -2.32
S 3.88 2.98 3.86
H -1.50 0.31 -0.37
H -2.27 -2.77 0.30
C 1.13 0.55 -1.64
H 2.02 0.67 -2.26
O 0.17 0.98 1.75
H 1.67 -0.29 0.33
H 1.99 -1.35 -1.04
H -2.10 -1.74 -3.38
N 0.66 3.23 1.40
C 1.92 3.38 1.97
H -1.54 -4.34 -0.01
N 0.07 4.26 0.72
N -1.03 3.81 0.25
C -0.15 2.15 1.26
H -2.62 -1.13 -1.82
N 0.59 1.76 4.79
H 0.10 -2.74 1.00
H 0.61 -3.27 -0.60
H 0.08 0.26 -3.57
H 0.98 1.50 -1.13
H -0.47 -0.91 2.08
SMILES: N#C/C(S)=C\n1nnnc1OCN[C@@]12CCCC[C@H]1CCC2